Calculated geometry (isolated molecules, Å, at the energy minimum):

35
C10H20N2O2S
N -2.079 -1.460 -3.583
H 0.267 0.184 3.123
O -1.120 0.637 -1.539
H 0.818 -0.950 -2.039
H -1.534 -0.607 -3.621
H 1.628 2.990 0.612
H -1.698 -0.201 1.507
H 2.615 3.140 2.875
S -1.623 -0.398 -0.682
H 1.242 -0.866 2.103
O -3.033 -0.572 -0.496
H -2.998 -1.192 -3.251
H 2.664 0.705 3.436
C -0.244 2.120 1.204
C 0.474 -1.949 -1.783
N -0.970 -0.227 0.805
H 0.648 4.039 1.618
H -1.179 -2.663 -0.484
H 0.206 -3.802 -2.961
H 2.855 0.975 1.713
C -0.012 -2.738 -3.022
H 1.204 -2.432 -1.139
C 0.940 0.171 2.259
H 0.815 0.579 0.160
C 2.147 1.058 2.543
H -0.770 2.446 0.308
H 0.309 -2.363 -3.991
C 1.736 2.518 2.706
C -1.482 -2.409 -2.676
H -0.946 2.184 2.043
H 1.102 2.616 3.592
C 0.967 3.005 1.483
H -2.144 -3.268 -2.601
C 0.172 0.663 1.039
C -0.977 -1.931 -1.262
SMILES: N[C@H]1CC[C@H]1S(=O)(=O)NC1CCCCC1

28
C8H15BFNO2
H 1.437 0.711 -0.608
C 0.755 0.041 -1.139
H 4.170 -1.422 0.350
C -0.940 1.837 -0.355
C -0.777 1.775 1.174
H 0.402 -2.080 -1.256
C -1.032 -0.487 0.449
H -1.362 0.117 -1.607
O 3.048 -2.832 -1.192
F -2.070 -1.378 0.144
N -2.259 2.272 -0.813
H 0.286 1.723 1.427
H 2.430 -3.289 -1.762
H -1.193 2.649 1.675
H -1.206 0.102 2.547
O 3.267 -1.099 0.354
H -0.205 2.508 -0.803
H -2.971 1.615 -0.520
H -2.551 0.575 1.511
C 0.957 -1.391 -0.610
H -0.028 -2.256 1.186
C 0.227 -1.298 0.737
H -2.498 3.166 -0.402
C -1.467 0.466 1.555
C -0.699 0.387 -0.785
H 0.955 0.144 -2.205
B 2.470 -1.809 -0.493
H 0.854 -0.746 1.442
SMILES: N[C@H]1CC[C@]2(F)C[C@H](B(O)O)C[C@H]12

28
C8H15BFNO2
H 1.592 2.536 -0.590
H 1.302 -1.088 -0.972
H -1.537 -1.035 0.103
H -2.045 -0.506 -2.328
C 0.719 0.642 0.019
H 2.161 -0.286 1.279
H 1.083 0.804 2.147
B -0.968 -0.851 2.624
C 0.353 -0.562 -0.813
O -1.229 -1.785 3.582
H 0.097 2.163 -2.429
H 0.709 -2.021 1.837
C -0.506 -1.390 0.130
C 0.144 -1.138 1.542
C 1.529 1.500 -0.917
H 0.189 -0.658 -2.976
H 2.541 1.097 -0.975
H -1.465 0.884 1.905
C -0.077 0.025 -2.170
C 1.131 0.065 1.348
H -0.518 -2.450 -0.117
F -0.498 1.370 0.265
C 0.776 1.330 -2.261
O -1.706 0.297 2.628
N -1.490 0.340 -2.342
H -1.811 0.915 -1.573
H 1.465 1.303 -3.103
H -1.942 -1.500 4.159
SMILES: N[C@H]1CC[C@]2(F)C[C@@H](B(O)O)C[C@@H]12